Calculated deprotonation enthalpies (gas phase, 298.15 K, ±0.5 kcal/mol)

**COC1CC(=O)N(O)C1**

{"ion_formed": "COC1CC(=O)N([O-])C1", "atom": "O", "deprotonation_enthalpy_kcal_per_mol": 353.5}
{"ion_formed": "COC1[CH-]C(=O)N(O)C1", "atom": "C", "deprotonation_enthalpy_kcal_per_mol": 355.7}

**COC1CNC(=O)C1**

{"ion_formed": "COC1C[N-]C(=O)C1", "atom": "N", "deprotonation_enthalpy_kcal_per_mol": 359.2}
{"ion_formed": "COC1[CH-]C(=O)NC1", "atom": "C", "deprotonation_enthalpy_kcal_per_mol": 366.7}

**CON1CC(F)CC1=O**

{"ion_formed": "CON1CC(F)[CH-]C1=O", "atom": "C", "deprotonation_enthalpy_kcal_per_mol": 354.5}

**CON1CC(O)CC1=O**

{"ion_formed": "CON1CC(O)[CH-]C1=O", "atom": "C", "deprotonation_enthalpy_kcal_per_mol": 357.1}
{"ion_formed": "CON1CC([O-])CC1=O", "atom": "O", "deprotonation_enthalpy_kcal_per_mol": 360.6}

**CON1CC(S)CC1=O**

{"ion_formed": "CON1CC([S-])CC1=O", "atom": "S", "deprotonation_enthalpy_kcal_per_mol": 340.4}
{"ion_formed": "CON1CC(S)[CH-]C1=O", "atom": "C", "deprotonation_enthalpy_kcal_per_mol": 356.8}

**CSC1CC(=O)N(F)C1**

{"ion_formed": "CSC1[CH-]C(=O)N(F)C1", "atom": "C", "deprotonation_enthalpy_kcal_per_mol": 349.9}

**CSC1CC(=O)N(O)C1**

{"ion_formed": "CSC1CC(=O)N([O-])C1", "atom": "O", "deprotonation_enthalpy_kcal_per_mol": 350.8}
{"ion_formed": "CSC1[CH-]C(=O)N(O)C1", "atom": "C", "deprotonation_enthalpy_kcal_per_mol": 353.5}

**CSC1CNC(=O)C1**

{"ion_formed": "CSC1C[N-]C(=O)C1", "atom": "N", "deprotonation_enthalpy_kcal_per_mol": 355.7}
{"ion_formed": "CSC1[CH-]C(=O)NC1", "atom": "C", "deprotonation_enthalpy_kcal_per_mol": 363.9}

**CSN1CC(F)CC1=O**

{"ion_formed": "CSN1CC(F)[CH-]C1=O", "atom": "C", "deprotonation_enthalpy_kcal_per_mol": 355.0}

**CSN1CC(O)CC1=O**

{"ion_formed": "CSN1CC(O)[CH-]C1=O", "atom": "C", "deprotonation_enthalpy_kcal_per_mol": 357.4}
{"ion_formed": "CSN1CC([O-])CC1=O", "atom": "O", "deprotonation_enthalpy_kcal_per_mol": 358.8}

**CSN1CC(S)CC1=O**

{"ion_formed": "CSN1CC([S-])CC1=O", "atom": "S", "deprotonation_enthalpy_kcal_per_mol": 339.5}
{"ion_formed": "CSN1CC(S)[CH-]C1=O", "atom": "C", "deprotonation_enthalpy_kcal_per_mol": 357.4}

**CSN1CCCC1=O**

{"ion_formed": "CSN1CC[CH-]C1=O", "atom": "C", "deprotonation_enthalpy_kcal_per_mol": 368.7}